Conformers (calculated, isolated molecules, atoms numbered as in the SMILES, hydrogens last, ±0.4 kJ/mol):

CC(=O)CCOC(=O)/C=C/C1CCC1:

conformer: shape | ΔE (kJ/mol)
- 1: C1-C2-C4-C5 172°; C2-C4-C5-O6 173°; C4-C5-O6-C7 79°; C5-O6-C7-O8 -1°; O6-C7-C9-C10 179° | 0.0
- 2: C1-C2-C4-C5 -172°; C2-C4-C5-O6 -173°; C4-C5-O6-C7 -78°; C5-O6-C7-O8 1°; O6-C7-C9-C10 -178° | 0.8
- 3: C1-C2-C4-C5 -130°; C2-C4-C5-O6 64°; C4-C5-O6-C7 81°; C5-O6-C7-O8 0°; O6-C7-C9-C10 179° | 2.8
- 4: C1-C2-C4-C5 159°; C2-C4-C5-O6 -70°; C4-C5-O6-C7 -80°; C5-O6-C7-O8 1°; O6-C7-C9-C10 178° | 4.2
- 5: C1-C2-C4-C5 102°; C2-C4-C5-O6 -178°; C4-C5-O6-C7 81°; C5-O6-C7-O8 1°; O6-C7-C9-C10 0° | 6.5

CC(=O)CCOC(=O)/C=C\C1CCC1:

- 1: C1-C2-C4-C5 -155°; C2-C4-C5-O6 69°; C4-C5-O6-C7 78°; C5-O6-C7-O8 0°; O6-C7-C9-C10 172° | 0.0
- 2: C1-C2-C4-C5 155°; C2-C4-C5-O6 -69°; C4-C5-O6-C7 178°; C5-O6-C7-O8 2°; O6-C7-C9-C10 173° | 1.3
- 3: C1-C2-C4-C5 -179°; C2-C4-C5-O6 180°; C4-C5-O6-C7 -177°; C5-O6-C7-O8 0°; O6-C7-C9-C10 -173° | 1.7
- 4: C1-C2-C4-C5 112°; C2-C4-C5-O6 -58°; C4-C5-O6-C7 -79°; C5-O6-C7-O8 -1°; O6-C7-C9-C10 -180° | 2.1
- 5: C1-C2-C4-C5 172°; C2-C4-C5-O6 173°; C4-C5-O6-C7 78°; C5-O6-C7-O8 -1°; O6-C7-C9-C10 -12° | 5.0